## Computed bond lengths and angles (isolated molecules, atoms numbered as in the SMILES, hydrogens last)

### C#CCNc1cccc(O)c1

bond    length (Å)
C1#C2   1.205
C2-C3   1.471
C3-N4   1.449
N4-C5   1.396
C5:C6   1.402
C6:C7   1.383
C7:C8   1.393
C8:C9   1.388
C9-O10  1.365
C9:C11  1.391
C11:C5  1.393

angle       value (degrees)
C1-C2-C3    178.2
C2-C3-N4    114.6
C3-N4-C5    120.0
N4-C5-C6    118.7
N4-C5-C11   121.9
C6-C5-C11   119.4
C5-C6-C7    120.0
C6-C7-C8    121.1
C7-C8-C9    118.5
C8-C9-O10   122.3
C8-C9-C11   121.4
O10-C9-C11  116.4
C9-C11-C5   119.7

### CC(=O)OBCOc1ccccc1

bond     length (Å)
C1-C2    1.494
C2=O3    1.197
C2-O4    1.373
O4-B5    1.376
B5-C6    1.567
C6-O7    1.423
O7-C8    1.360
C8:C9    1.392
C9:C10   1.396
C10:C11  1.386
C11:C12  1.395
C12:C13  1.384
C13:C8   1.397

angle        value (degrees)
C1-C2-O3     126.2
C1-C2-O4     110.5
O3-C2-O4     123.3
C2-O4-B5     124.3
O4-B5-C6     124.8
B5-C6-O7     107.6
C6-O7-C8     117.3
O7-C8-C9     124.5
O7-C8-C13    115.5
C9-C8-C13    120.0
C8-C9-C10    119.3
C9-C10-C11   121.0
C10-C11-C12  119.2
C11-C12-C13  120.5

### CP(C)/C=C/[C@@H](O)c1ccc(Cl)cc1

bond      length (Å)
C1-P2     1.840
P2-C3     1.839
P2-C4     1.813
C4=C5     1.334
C5-C6     1.500
C6-O7     1.418
C6-C8     1.514
C8:C9     1.396
C9:C10    1.387
C10:C11   1.391
C11-Cl12  1.731
C11:C13   1.386
C13:C14   1.392
C14:C8    1.390

angle         value (degrees)
C1-P2-C3      98.4
C1-P2-C4      98.8
C3-P2-C4      99.2
P2-C4-C5      121.3
C4-C5-C6      125.0
C5-C6-O7      108.7
C5-C6-C8      110.2
O7-C6-C8      111.7
C6-C8-C9      119.8
C6-C8-C14     121.1
C9-C8-C14     119.2
C8-C9-C10     120.7
C9-C10-C11    119.2
C10-C11-Cl12  119.3

### 2-aminopyridine, Nc1ccccn1

bond   length (Å)
N1-C2  1.382
C2:C3  1.403
C3:C4  1.380
C4:C5  1.394
C5:C6  1.384
C6:N7  1.338
N7:C2  1.332

angle     value (degrees)
N1-C2-C3  120.8
N1-C2-N7  116.2
C3-C2-N7  122.9
C2-C3-C4  118.4
C3-C4-C5  119.3
C4-C5-C6  117.7
C5-C6-N7  124.1
C6-N7-C2  117.6